Proton affinities (computed, isolated molecules, 298.15 K, machine-learned potential, ±2 kJ/mol)

CC(CCCO)C(=O)OO:

{"ion_formed": "CC(CCCO)C(=[OH+])OO", "atom": "O", "proton_affinity_kj_per_mol": 875.6}

CC(CCCO)C(F)(F)F:

{"ion_formed": "CC(CCC[OH2+])C(F)(F)F", "atom": "O", "proton_affinity_kj_per_mol": 799.0}